**Conformers (calculated, isolated molecules, atoms numbered as in the SMILES, hydrogens last, machine-learned potential, ±0.004 eV)**

**C=C[C@@H](CN)CS(C)(=O)=O**

conformer	shape	ΔE (eV)
1	C1-C2-C3-C4 120°; C2-C3-C4-N5 -159°; C3-C4-N5-H17 -89°; C2-C3-C6-S7 179°; C3-C6-S7-C8 -49°; hydrogen bond N5-H···O9 2.09 Å	0.000
2	C1-C2-C3-C4 115°; C2-C3-C4-N5 66°; C3-C4-N5-H17 -71°; C2-C3-C6-S7 173°; C3-C6-S7-C8 93°	0.005
3	C1-C2-C3-C4 4°; C2-C3-C4-N5 -179°; C3-C4-N5-H17 -88°; C2-C3-C6-S7 -77°; C3-C6-S7-C8 59°; hydrogen bond N5-H···O10 2.27 Å	0.012
4	C1-C2-C3-C4 113°; C2-C3-C4-N5 -176°; C3-C4-N5-H17 -173°; C2-C3-C6-S7 75°; C3-C6-S7-C8 166°	0.013
5	C1-C2-C3-C4 120°; C2-C3-C4-N5 70°; C3-C4-N5-H17 71°; C2-C3-C6-S7 180°; C3-C6-S7-C8 -165°	0.014

**C=C[C@@H](CN)C[Si](C)(C)C**

conformer	shape	ΔE (eV)
1	C1-C2-C3-C4 108°; C2-C3-C4-N5 -65°; C3-C4-N5-H17 179°; C2-C3-C6-Si7 62°; C3-C6-Si7-C8 162°	0.000
2	C1-C2-C3-C4 108°; C2-C3-C4-N5 -176°; C3-C4-N5-H17 57°; C2-C3-C6-Si7 61°; C3-C6-Si7-C8 43°	0.037
3	C1-C2-C3-C4 108°; C2-C3-C4-N5 -177°; C3-C4-N5-H17 -76°; C2-C3-C6-Si7 61°; C3-C6-Si7-C8 -79°	0.041
4	C1-C2-C3-C4 112°; C2-C3-C4-N5 -64°; C3-C4-N5-H17 -65°; C2-C3-C6-Si7 154°; C3-C6-Si7-C8 -60°	0.050
5	C1-C2-C3-C4 113°; C2-C3-C4-N5 67°; C3-C4-N5-H17 58°; C2-C3-C6-Si7 177°; C3-C6-Si7-C8 -41°	0.076